Geometry (calculated, isolated molecules, Å, at the energy minimum):

22
C6H10F2O4
H 0.656 4.149 -1.347
H 1.583 -0.721 1.687
C 0.246 0.478 1.008
C 1.113 1.646 0.559
C -1.524 -2.424 -0.823
H 1.446 2.197 1.439
H -0.699 0.862 1.390
O -0.786 2.561 -0.613
H -1.893 -1.107 0.770
O 1.202 3.572 -0.798
C 0.385 2.607 -0.334
H 2.007 1.292 0.047
H 1.093 -1.751 -1.104
H -2.191 -3.225 -0.508
O 1.229 -1.036 -0.480
H -0.549 -2.212 1.053
O 0.868 -0.208 2.079
C -0.042 -0.491 -0.133
F -2.180 -1.668 -1.738
F -0.478 -3.012 -1.491
C -1.020 -1.572 0.309
H -0.464 0.065 -0.972

Structure: O=C(O)C[C@H](O)[C@@H](O)CC(F)F

26
C8H14O4
H -1.557 -2.673 2.657
H -1.041 1.549 -2.364
H 1.039 -0.273 1.376
H -1.892 -0.222 2.330
H 0.729 -0.919 3.789
C 0.041 0.171 1.358
C 0.824 1.763 -3.312
H 1.613 1.750 -4.999
O 1.706 0.102 -1.101
H -0.988 -1.691 0.162
O 1.014 1.173 -4.508
C -0.475 0.170 -0.072
C -0.321 -1.085 3.599
H -0.954 -1.048 4.471
H -0.322 0.009 -2.853
C 0.498 0.837 -1.034
C -0.107 0.985 -2.424
H 0.142 1.210 1.683
O 1.339 2.810 -3.017
H 0.137 -2.541 1.993
C -0.681 -2.060 2.512
O -0.656 -1.157 -0.564
C -0.867 -0.573 2.302
H -1.431 0.706 -0.111
H 1.447 -0.819 -1.218
H 0.760 1.825 -0.656

Structure: O=C(O)C[C@H](O)[C@@H](O)CC1CC1

26
C7H14O5
C -3.279 0.664 -0.479
O 0.942 -1.486 1.214
C 0.023 0.299 -0.124
H -4.190 1.254 -0.592
H 0.320 1.196 -0.683
H 2.650 0.520 -0.857
H -1.921 2.292 -0.290
C 1.252 -0.254 0.588
O -2.744 0.377 -1.776
C 3.647 -0.863 0.375
H -1.188 -0.439 -1.461
H -0.595 1.298 1.638
C 2.418 -0.433 -0.377
H -1.404 -0.233 1.377
H -2.801 1.881 1.166
H -3.403 -0.099 -2.285
H 5.011 -2.130 0.381
H -3.528 -0.267 0.038
O -0.374 -0.726 -1.021
H 1.556 0.427 1.383
C -1.066 0.674 0.873
H 0.448 -1.992 0.560
H 2.164 -1.156 -1.148
O 4.083 -0.310 1.351
C -2.262 1.451 0.320
O 4.241 -1.943 -0.171

Structure: O=C(O)C[C@H](O)[C@@H](O)CCCO